## Conformers, calculated (gas phase, atoms numbered as in the SMILES, hydrogens last, ±0.1 kcal/mol)

### CC(=O)OC/C=C\CCc1ccccc1

conformer,shape,energy above the lowest (kcal/mol)
1,C1-C2-O4-C5 179°; C2-O4-C5-C6 173°; O4-C5-C6-C7 -126°; C6-C7-C8-C9 101°; C7-C8-C9-C10 -67°,0.00
2,C1-C2-O4-C5 -173°; C2-O4-C5-C6 107°; O4-C5-C6-C7 -106°; C6-C7-C8-C9 134°; C7-C8-C9-C10 -63°,0.49
3,C1-C2-O4-C5 -180°; C2-O4-C5-C6 -177°; O4-C5-C6-C7 -140°; C6-C7-C8-C9 -93°; C7-C8-C9-C10 66°,0.54
4,C1-C2-O4-C5 -176°; C2-O4-C5-C6 83°; O4-C5-C6-C7 -116°; C6-C7-C8-C9 117°; C7-C8-C9-C10 60°,0.73

### CN(C[P@](C)n1cnnn1)[C@]12CCCCC[C@@H]1CCCC2

conformer,shape,energy above the lowest (kcal/mol)
1,C1-N2-C3-P4 -69°; N2-C3-P4-C5 -78°; C3-P4-N6-C7 -126°; C1-N2-C11-C12 175°,0.00
2,C1-N2-C3-P4 -80°; N2-C3-P4-C5 -80°; C3-P4-N6-C7 -127°; C1-N2-C11-C12 166°,0.70
3,C1-N2-C3-P4 -79°; N2-C3-P4-C5 -77°; C3-P4-N6-C7 -128°; C1-N2-C11-C12 167°,0.75
4,C1-N2-C3-P4 -58°; N2-C3-P4-C5 -175°; C3-P4-N6-C7 -129°; C1-N2-C11-C12 -57°,1.13
5,C1-N2-C3-P4 72°; N2-C3-P4-C5 26°; C3-P4-N6-C7 -92°; C1-N2-C11-C12 -64°; N2 on C11 axial; C12 on C11 equatorial; C16 on C17 equatorial,1.97

### CN(C[P@](C)n1cnnn1)[C@@]12CCCCC[C@@H]1CCCC2

conformer,shape,energy above the lowest (kcal/mol)
1,C1-N2-C3-P4 78°; N2-C3-P4-C5 179°; C3-P4-N6-C7 -127°; C1-N2-C11-C12 72°; N2 on C11 axial; C12 on C11 equatorial; C16 on C17 axial,0.00
2,C1-N2-C3-P4 62°; N2-C3-P4-C5 -160°; C3-P4-N6-C7 -130°; C1-N2-C11-C12 64°; N2 on C11 equatorial; C12 on C11 axial; C16 on C17 equatorial,4.13
3,C1-N2-C3-P4 -104°; N2-C3-P4-C5 167°; C3-P4-N6-C7 -111°; C1-N2-C11-C12 -72°; N2 on C11 axial; C12 on C11 equatorial; C16 on C17 axial,4.91
4,C1-N2-C3-P4 -74°; N2-C3-P4-C5 -86°; C3-P4-N6-C7 -126°; C1-N2-C11-C12 51°; N2 on C11 equatorial; C12 on C11 axial; C16 on C17 equatorial,5.04
5,C1-N2-C3-P4 -84°; N2-C3-P4-C5 -172°; C3-P4-N6-C7 -128°; C1-N2-C11-C12 55°; N2 on C11 equatorial; C12 on C11 axial; C16 on C17 equatorial,5.74